Computed geometry (gas phase, Å, at the energy minimum)

CC(C)(F)/C(=C/C(F)F)[C@@H](Oc1nncn1C(F)(F)F)C(N)=O, C11H12F6N4O2

35
CC(C)(F)/C(=C/C(F)F)[C@@H](Oc1nncn1C(F)(F)F)C(N)=O
C 1.0541 -2.2985 -2.8850
C 0.7028 -0.9528 -2.2964
C -0.4444 -0.2895 -3.0332
F 1.8425 -0.1255 -2.4998
C 0.4612 -0.9554 -0.8030
C 0.1446 -2.0659 -0.1352
C -0.1631 -2.1615 1.3239
F 0.5479 -3.2050 1.8358
F -1.4800 -2.4776 1.4743
C 0.5538 0.4021 -0.1471
O -0.6405 0.6073 0.6099
C -0.7628 1.8468 1.0756
N -0.1353 2.9149 0.7019
N -0.6361 3.9614 1.4782
C -1.5335 3.4708 2.2718
N -1.6692 2.1108 2.0652
C -2.5084 1.1816 2.7341
F -3.3380 0.5924 1.8855
F -1.8013 0.2392 3.3350
F -3.2205 1.8307 3.6454
C 1.7702 0.4989 0.7936
N 2.9478 0.5875 0.1496
O 1.6374 0.4752 1.9994
H 0.1989 -2.9701 -2.8525
H 1.3378 -2.1590 -3.9259
H 1.8842 -2.7507 -2.3471
H -1.3389 -0.9033 -2.9435
H -0.6586 0.6962 -2.6250
H -0.1878 -0.1828 -4.0856
H 0.0714 -3.0146 -0.6507
H 0.0546 -1.2764 1.9111
H 0.6376 1.1858 -0.8979
H -2.1118 4.0133 2.9961
H 2.9939 0.5559 -0.8529
H 3.7895 0.6180 0.6944

Rotational constants (GHz): 0.369, 0.197, 0.166

CC(C)(F)/C(=C\C(F)F)[C@@H](Oc1nncn1C(F)(F)F)C(N)=O, C11H12F6N4O2

35
CC(C)(F)/C(=C\C(F)F)[C@@H](Oc1nncn1C(F)(F)F)C(N)=O
C 2.8618 0.7932 -1.9107
C 1.4814 0.1686 -1.9365
C 1.3724 -1.0346 -2.8543
F 0.6334 1.1429 -2.5057
C 0.9219 -0.1210 -0.5495
C 1.4015 -1.0159 0.3142
C 2.5729 -1.9117 0.1241
F 3.3966 -1.8050 1.2002
F 2.1477 -3.2081 0.0883
C -0.3029 0.6854 -0.2076
O -0.8580 0.1925 1.0327
C -2.1741 0.2572 1.1303
N -3.0281 0.8759 0.3725
N -4.2943 0.6315 0.9051
C -4.1432 -0.1126 1.9524
N -2.8051 -0.3927 2.1576
C -2.2055 -1.1857 3.1735
F -3.1630 -1.6963 3.9332
F -1.4985 -2.1747 2.6495
F -1.3975 -0.4619 3.9315
C 0.0401 2.1761 -0.0194
N -1.0201 2.9983 -0.1392
O 1.1726 2.5379 0.2285
H 2.8488 1.6784 -1.2808
H 3.1418 1.0655 -2.9271
H 3.6030 0.0990 -1.5216
H 1.9997 -1.8549 -2.5137
H 0.3426 -1.3853 -2.8889
H 1.6830 -0.7469 -3.8571
H 0.9141 -1.1519 1.2695
H 3.1691 -1.7394 -0.7656
H -1.0591 0.5750 -0.9838
H -4.9232 -0.4781 2.5940
H -0.8805 3.9748 0.0458
H -1.9512 2.6249 -0.2416

Rotational constants (GHz): 0.343, 0.186, 0.143

N#CC#COc1noc([C@@H](F)C=O)c1C(=O)OCC(N)=O, C11H6FN3O6

27
N#CC#COc1noc([C@@H](F)C=O)c1C(=O)OCC(N)=O
N -4.6700 2.8657 -4.2605
C -3.9026 2.4204 -3.5124
C -2.9997 1.8886 -2.6236
C -2.1921 1.4237 -1.8647
O -1.4116 0.8830 -0.9658
C -0.0747 0.8830 -1.2354
N 0.4076 1.4325 -2.3106
O 1.7798 1.2246 -2.2174
C 2.0561 0.5588 -1.0932
C 3.4888 0.2594 -0.8156
F 3.9371 1.0399 0.2254
C 3.7117 -1.2142 -0.4822
O 3.2779 -2.0831 -1.1879
C 0.9123 0.2993 -0.4015
C 0.8270 -0.4334 0.8670
O 1.7837 -0.8991 1.4312
O -0.4321 -0.5175 1.3000
C -0.6147 -1.2421 2.5282
C -2.0885 -1.3076 2.8718
N -2.9359 -0.7122 2.0066
O -2.4286 -1.8810 3.8854
H 4.0721 0.5027 -1.7063
H 4.3248 -1.3952 0.4113
H -0.0814 -0.7464 3.3356
H -0.2280 -2.2529 2.4236
H -2.6013 -0.2527 1.1811
H -3.9178 -0.7441 2.2096

Rotational constants (GHz): 0.299, 0.223, 0.136

NCCC(=O)CC(=O)O, C5H9NO3

18
NCCC(=O)CC(=O)O
N -1.9230 -0.3630 -1.7858
C -1.6766 0.9001 -1.0960
C -0.2182 0.9876 -0.6895
C 0.1833 -0.0598 0.3106
O -0.6413 -0.7591 0.8747
C 1.6642 -0.2185 0.5602
C 2.1117 -0.7931 1.8991
O 3.2120 -0.5766 2.3233
O 1.2408 -1.5719 2.5403
H -2.0037 -1.1088 -1.1080
H -2.7998 -0.3252 -2.2858
H -2.3057 1.0450 -0.2130
H -1.8883 1.7146 -1.7871
H 0.4293 0.8888 -1.5637
H 0.0117 1.9578 -0.2374
H 2.0281 -0.9029 -0.2132
H 2.1887 0.7213 0.4044
H 0.3868 -1.5362 2.0670

Rotational constants (GHz): 4.495, 0.761, 0.690